**Bonds broken and formed (computed, gas phase, 298.15 K, bond dissociation enthalpies in kJ/mol, from a machine-learned potential, ±3 kJ/mol)**

O=C(CCc1ccccc1)c1cccc(F)c1 + Cl -> ClCCc1ccccc1 + O=Cc1cccc(F)c1
Broken: C-C in O=C(CCc1ccccc1)c1cccc(F)c1 357.4, Cl-H in Cl 431.1
Formed: C-Cl in ClCCc1ccccc1 357.8, C-H in O=Cc1cccc(F)c1 381.8
ΔH = 788.5 - 739.6 = 48.9 kJ/mol